# Effects of one substituent (calculated, gas phase, 298.15 K, from a machine-learned potential, ±2 kJ/mol)

## Bond dissociation enthalpy

substituent,molecule,product,bond dissociation enthalpy (kJ/mol)
ethynyl,C#CC(O)C(=O)OCC=C,C#C[CH]C(=O)OCC=C + [OH],330
phenyl,C=CCOC(=O)C(O)c1ccccc1,C=CCOC(=O)[CH]c1ccccc1 + [OH],334
amino,C=CCOC(=O)C(N)O,C=CCOC(=O)[CH]N + [OH],335
methylthio,C=CCOC(=O)C(O)SC,C=CCOC(=O)[CH]SC + [OH],345
hydroxy,C=CCOC(=O)C(O)O,C=CCOC(=O)[CH]O + [OH],352
formyl,C=CCOC(=O)C(O)C=O,C=CCOC(=O)[CH]C=O + [OH],357
cyclopropyl,C=CCOC(=O)C(O)C1CC1,C=CCOC(=O)[CH]C1CC1 + [OH],365
ethyl,C=CCOC(=O)C(O)CC,C=CCOC(=O)[CH]CC + [OH],379
chloro,C=CCOC(=O)C(O)Cl,C=CCOC(=O)[CH]Cl + [OH],381
bromo,C=CCOC(=O)C(O)Br,C=CCOC(=O)[CH]Br + [OH],386
nitro,C=CCOC(=O)C(O)[N+](=O)[O-],C=CCOC(=O)[CH][N+](=O)[O-] + [OH],406
fluoro,C=CCOC(=O)C(O)F,C=CCOC(=O)[CH]F + [OH],409

## Deprotonation enthalpy

substituent,molecule,product,deprotonation enthalpy (kJ/mol)
carboxy,NC(C(=O)O)C(=O)NCC(=O)O,NC(C(=O)O)C(=O)N[CH-]C(=O)O,1453
chloro,NC(Cl)C(=O)NCC(=O)O,NC(Cl)C(=O)N[CH-]C(=O)O,1467
methylsulfonyl,CS(=O)(=O)C(N)C(=O)NCC(=O)O,CS(=O)(=O)C(N)C(=O)N[CH-]C(=O)O,1470
hydroxy,NC(O)C(=O)NCC(=O)O,NC(O)C(=O)N[CH-]C(=O)O,1476
formyl,NC(C=O)C(=O)NCC(=O)O,NC(C=O)C(=O)N[CH-]C(=O)O,1481
chloromethyl,NC(CCl)C(=O)NCC(=O)O,NC(CCl)C(=O)N[CH-]C(=O)O,1481
hydroxymethyl,NC(CO)C(=O)NCC(=O)O,NC(CO)C(=O)N[CH-]C(=O)O,1483
cyclopropyl,NC(C(=O)NCC(=O)O)C1CC1,NC(C(=O)N[CH-]C(=O)O)C1CC1,1486
vinyl,C=CC(N)C(=O)NCC(=O)O,C=CC(N)C(=O)N[CH-]C(=O)O,1488
H,NCC(=O)NCC(=O)O,NCC(=O)N[CH-]C(=O)O,1492
tert-butyl,CC(C)(C)C(N)C(=O)NCC(=O)O,CC(C)(C)C(N)C(=O)N[CH-]C(=O)O,1493
aminomethyl,NCC(N)C(=O)NCC(=O)O,NCC(N)C(=O)N[CH-]C(=O)O,1501

substituent,molecule,product,deprotonation enthalpy (kJ/mol)
cyano,N#CC(Nc1cccs1)C(=O)O,N#CC(Nc1cccs1)C(=O)[O-],1328
carboxy,O=C(O)C(Nc1cccs1)C(=O)O,O=C([O-])C(Nc1cccs1)C(=O)O,1337
dihydroxyboryl,O=C(O)C(Nc1cccs1)B(O)O,O=C([O-])C(Nc1cccs1)B(O)O,1338
methylthio,CSC(Nc1cccs1)C(=O)O,CSC(Nc1cccs1)C(=O)[O-],1374
carbamoyl,NC(=O)C(Nc1cccs1)C(=O)O,NC(=O)C(Nc1cccs1)C(=O)[O-],1375
H,O=C(O)CNc1cccs1,O=C([O-])CNc1cccs1,1388